Bond dissociation enthalpy by substituent (calculated, gas phase, 298.15 K, ±2 kJ/mol)

substituent: molecule | product | bond dissociation enthalpy (kJ/mol)
- isopropenyl: C=C(C)CC(CO)C1CCC1 | [CH2]C(CC(=C)C)C1CCC1 + [OH] | 397.3
- cyclobutyl: OCC(CC1CCC1)C1CCC1 | [OH] + [CH2]C(CC1CCC1)C1CCC1 | 392.2
- chloro: OCC(CCl)C1CCC1 | [OH] + [CH2]C(CCl)C1CCC1 | 397.8
- carboxy: O=C(O)CC(CO)C1CCC1 | [CH2]C(CC(=O)O)C1CCC1 + [OH] | 399.7
- dimethylphosphino: CP(C)CC(CO)C1CCC1 | [CH2]C(CP(C)C)C1CCC1 + [OH] | 394.5
- 4-methylphenyl: Cc1ccc(CC(CO)C2CCC2)cc1 | [CH2]C(Cc1ccc(C)cc1)C1CCC1 + [OH] | 395.1
- 2-thienyl: OCC(Cc1cccs1)C1CCC1 | [OH] + [CH2]C(Cc1cccs1)C1CCC1 | 396.0
- H: CC(CO)C1CCC1 | [CH2]C(C)C1CCC1 + [OH] | 393.8